## Bond lengths and angles of C=CC[C@@H](C=C)N/C=C/OC(C)=O (computed, isolated molecules, atoms numbered as in the SMILES, hydrogens last)

bond: length (Å)
- C1=C2: 1.333
- C2-C3: 1.503
- C3-C4: 1.524
- C4-C5: 1.499
- C5=C6: 1.331
- C4-N7: 1.465
- N7-C8: 1.396
- C8=C9: 1.333
- C9-O10: 1.390
- O10-C11: 1.352
- C11-C12: 1.498
- C11=O13: 1.202

angle: value (degrees)
- C1-C2-C3: 126.4
- C2-C3-C4: 115.4
- C3-C4-C5: 110.4
- C3-C4-N7: 108.6
- C5-C4-N7: 109.3
- C4-C5-C6: 124.0
- C4-N7-C8: 116.0
- N7-C8-C9: 124.1
- C8-C9-O10: 118.3
- C9-O10-C11: 116.7
- O10-C11-C12: 110.5
- O10-C11-O13: 123.9
- C12-C11-O13: 125.6